# Reaction enthalpies from bond strengths (computed, gas phase, 298.15 K, bond dissociation enthalpies in kcal/mol, from a machine-learned potential, ±0.5 kcal/mol)

CCSCS(C)(=O)=O + [H][H] → C + CSCS(C)(=O)=O
Broken: C-C in CCSCS(C)(=O)=O 84.5, H-H in [H][H] 104.1
Formed: C-H in C 104.7, C-H in CSCS(C)(=O)=O 95.9
ΔH = 188.6 - 200.6 = -12.0 kcal/mol